Enthalpies of isomers, calculated (isolated molecules, 298.15 K)

C3ClF3N2O2 (±0.5 kcal/mol):

| isomer | enthalpy above the lowest of these (kcal/mol) |
| --- | --- |
| FC(F)(F)Oc1nonc1Cl | 30.6 |
| FC(F)(F)Oc1nc(Cl)no1 | 0.0 |

C15H9N3S (±0.3 kcal/mol):

| isomer | enthalpy above the lowest of these (kcal/mol) |
| --- | --- |
| C#Cc1c(/C=N\c2ccccc2)ncc2scnc12 | 3.1 |
| C#Cc1c(/C=N/c2ccccc2)ncc2scnc12 | 0.0 |

C10H16N4O3S (±0.3 kcal/mol):

| isomer | enthalpy above the lowest of these (kcal/mol) |
| --- | --- |
| O=S(=O)(Nc1nnon1)[C@H]1CCC[C@@H]2CCC[C@H]21 | 3.0 |
| O=S(=O)(Nc1nnon1)[C@H]1CCC[C@@H]2CCC[C@@H]21 | 2.2 |
| O=S(=O)(Nc1nnon1)[C@H]1CCC[C@H]2CCC[C@H]21 | 0.3 |
| O=S(=O)(Nc1nnon1)[C@H]1CCC[C@H]2CCC[C@@H]21 | 0.0 |

C8H9F3O (±0.2 kcal/mol):

| isomer | enthalpy above the lowest of these (kcal/mol) |
| --- | --- |
| FC(F)(F)O/C=C/C=C\C1CC1 | 1.9 |
| FC(F)(F)O/C=C\C=C/C1CC1 | 1.5 |
| FC(F)(F)O/C=C/C=C/C1CC1 | 0.5 |
| FC(F)(F)O/C=C\C=C\C1CC1 | 0.0 |

C5H5N3O3 (±0.2 kcal/mol):

| isomer | enthalpy above the lowest of these (kcal/mol) |
| --- | --- |
| O=C(O)c1cc(/C=N\O)n[nH]1 | 0.2 |
| O=C(O)c1cc(/C=N/O)n[nH]1 | 0.0 |

C9H5N3O (±0.6 kcal/mol):

| isomer | enthalpy above the lowest of these (kcal/mol) |
| --- | --- |
| C#COc1cnc2ccncc2n1 | 39.2 |
| c1cnc2c(c1)cnc1cnoc12 | 6.7 |
| N#Cc1nccc(-c2ccco2)n1 | 0.0 |

C6H11NO (±0.4 kcal/mol):

| isomer | enthalpy above the lowest of these (kcal/mol) |
| --- | --- |
| C=C[C@H]1CCN(O)C1 | 56.1 |
| CN(C)[C@H]1C=COC1 | 37.2 |
| CN(C)[C@H]1CCC1=O | 34.6 |
| C=C[C@H]1C[C@@H](N)CO1 | 28.5 |
| C=C[C@H]1CO[C@@H](N)C1 | 22.6 |
| CC(=O)[C@H]1CCNC1 | 11.1 |
| CC(C)C1=NCCO1 | 8.9 |
| CC(C)[C@H]1CNC1=O | 7.2 |
| NC[C@H]1CCCC1=O | 3.7 |
| C[C@H]1CC[C@H](N)C1=O | 2.1 |
| NC1CCC(=O)CC1 | 0.4 |
| N[C@H]1CCCCC1=O | 0.0 |

C6H14O2 (±0.4 kcal/mol):

| isomer | enthalpy above the lowest of these (kcal/mol) |
| --- | --- |
| CCCCCOOC | 70.2 |
| CC(C)CCCOO | 62.5 |
| COCCCCOC | 28.0 |
| COCC(C)COC | 26.4 |
| COCCCCCO | 19.0 |
| CCCC(OC)OC | 18.9 |
| COC[C@H](C)CCO | 16.0 |
| CCC(C)(OC)OC | 15.2 |
| OCCCCCCO | 10.4 |
| CC(CCO)CCO | 8.7 |
| CCC[C@H](O)CCO | 4.7 |
| CC(C)[C@H](O)[C@H](C)O | 0.0 |